Bond lengths and angles, computed (isolated molecules, atoms numbered as in the SMILES, hydrogens last)

C1=C[C@H](c2cccs2)[C@@H](c2ccccc2)CC1:

| bond | length (Å) |
| --- | --- |
| C1=C2 | 1.334 |
| C2-C3 | 1.508 |
| C3-C4 | 1.503 |
| C4:C5 | 1.369 |
| C5:C6 | 1.422 |
| C6:C7 | 1.366 |
| C7:S8 | 1.711 |
| C3-C9 | 1.544 |
| C9-C10 | 1.506 |
| C10:C11 | 1.394 |
| C11:C12 | 1.391 |
| C12:C13 | 1.390 |
| C13:C14 | 1.391 |
| C14:C15 | 1.390 |
| C9-C16 | 1.528 |
| C16-C17 | 1.524 |
| C17-C1 | 1.500 |
| S8:C4 | 1.717 |
| C15:C10 | 1.396 |

| angle | value (degrees) |
| --- | --- |
| C2-C1-C17 | 123.5 |
| C1-C2-C3 | 123.7 |
| C2-C3-C4 | 110.8 |
| C2-C3-C9 | 110.7 |
| C4-C3-C9 | 111.0 |
| C3-C4-C5 | 128.0 |
| C3-C4-S8 | 121.3 |
| C5-C4-S8 | 110.7 |
| C4-C5-C6 | 113.0 |
| C5-C6-C7 | 112.4 |
| C6-C7-S8 | 111.4 |
| C7-S8-C4 | 92.5 |
| C3-C9-C10 | 111.2 |
| C3-C9-C16 | 109.5 |

C1=C[C@H](c2ccncc2)[C@H]([C@@H]2CO2)CC1:

| bond | length (Å) |
| --- | --- |
| C1=C2 | 1.335 |
| C2-C3 | 1.504 |
| C3-C4 | 1.515 |
| C4:C5 | 1.395 |
| C5:C6 | 1.388 |
| C6:N7 | 1.337 |
| N7:C8 | 1.334 |
| C8:C9 | 1.391 |
| C3-C10 | 1.546 |
| C10-C11 | 1.500 |
| C11-C12 | 1.461 |
| C12-O13 | 1.432 |
| C10-C14 | 1.525 |
| C14-C15 | 1.524 |
| C15-C1 | 1.501 |
| C9:C4 | 1.392 |
| O13-C11 | 1.432 |

| angle | value (degrees) |
| --- | --- |
| C2-C1-C15 | 123.7 |
| C1-C2-C3 | 123.9 |
| C2-C3-C4 | 112.0 |
| C2-C3-C10 | 110.0 |
| C4-C3-C10 | 112.9 |
| C3-C4-C5 | 120.3 |
| C3-C4-C9 | 122.7 |
| C5-C4-C9 | 116.9 |
| C4-C5-C6 | 119.4 |
| C5-C6-N7 | 123.9 |
| C6-N7-C8 | 116.4 |
| N7-C8-C9 | 124.0 |
| C8-C9-C4 | 119.3 |
| C3-C10-C11 | 112.3 |

C1=C[C@H](c2ccncc2)[C@@H]([C@H]2CO2)CC1:

| bond | length (Å) |
| --- | --- |
| C1=C2 | 1.335 |
| C2-C3 | 1.504 |
| C3-C4 | 1.513 |
| C4:C5 | 1.391 |
| C5:C6 | 1.392 |
| C6:N7 | 1.334 |
| N7:C8 | 1.337 |
| C8:C9 | 1.387 |
| C3-C10 | 1.543 |
| C10-C11 | 1.504 |
| C11-C12 | 1.461 |
| C12-O13 | 1.432 |
| C10-C14 | 1.527 |
| C14-C15 | 1.527 |
| C15-C1 | 1.500 |
| C9:C4 | 1.394 |
| O13-C11 | 1.432 |

| angle | value (degrees) |
| --- | --- |
| C2-C1-C15 | 123.6 |
| C1-C2-C3 | 123.9 |
| C2-C3-C4 | 112.8 |
| C2-C3-C10 | 111.1 |
| C4-C3-C10 | 110.6 |
| C3-C4-C5 | 123.1 |
| C3-C4-C9 | 119.9 |
| C5-C4-C9 | 117.0 |
| C4-C5-C6 | 119.2 |
| C5-C6-N7 | 124.1 |
| C6-N7-C8 | 116.4 |
| N7-C8-C9 | 123.8 |
| C8-C9-C4 | 119.5 |
| C3-C10-C11 | 110.0 |

C1=C[C@H](c2ccncc2)[C@H](c2ccncc2)CC1:

| bond | length (Å) |
| --- | --- |
| C1=C2 | 1.334 |
| C2-C3 | 1.505 |
| C3-C4 | 1.514 |
| C4:C5 | 1.392 |
| C5:C6 | 1.391 |
| C6:N7 | 1.334 |
| N7:C8 | 1.336 |
| C8:C9 | 1.388 |
| C3-C10 | 1.554 |
| C10-C11 | 1.505 |
| C11:C12 | 1.392 |
| C12:C13 | 1.390 |
| C13:N14 | 1.335 |
| N14:C15 | 1.335 |
| C15:C16 | 1.389 |
| C10-C17 | 1.526 |
| C17-C18 | 1.524 |
| C18-C1 | 1.501 |
| C9:C4 | 1.394 |
| C16:C11 | 1.393 |

| angle | value (degrees) |
| --- | --- |
| C2-C1-C18 | 123.7 |
| C1-C2-C3 | 123.9 |
| C2-C3-C4 | 111.9 |
| C2-C3-C10 | 109.9 |
| C4-C3-C10 | 113.0 |
| C3-C4-C5 | 122.5 |
| C3-C4-C9 | 120.6 |
| C5-C4-C9 | 116.8 |
| C4-C5-C6 | 119.3 |
| C5-C6-N7 | 124.0 |
| C6-N7-C8 | 116.4 |
| N7-C8-C9 | 123.8 |
| C8-C9-C4 | 119.6 |
| C3-C10-C11 | 111.8 |

C1=C[C@H](c2ccncc2)[C@@H](c2ccncc2)CC1:

| bond | length (Å) |
| --- | --- |
| C1=C2 | 1.334 |
| C2-C3 | 1.507 |
| C3-C4 | 1.509 |
| C4:C5 | 1.391 |
| C5:C6 | 1.390 |
| C6:N7 | 1.335 |
| N7:C8 | 1.336 |
| C8:C9 | 1.389 |
| C3-C10 | 1.545 |
| C10-C11 | 1.505 |
| C11:C12 | 1.394 |
| C12:C13 | 1.389 |
| C13:N14 | 1.336 |
| N14:C15 | 1.334 |
| C15:C16 | 1.390 |
| C10-C17 | 1.528 |
| C17-C18 | 1.523 |
| C18-C1 | 1.500 |
| C9:C4 | 1.393 |
| C16:C11 | 1.391 |

| angle | value (degrees) |
| --- | --- |
| C2-C1-C18 | 123.3 |
| C1-C2-C3 | 124.0 |
| C2-C3-C4 | 111.8 |
| C2-C3-C10 | 110.8 |
| C4-C3-C10 | 110.2 |
| C3-C4-C5 | 121.5 |
| C3-C4-C9 | 121.3 |
| C5-C4-C9 | 117.1 |
| C4-C5-C6 | 119.3 |
| C5-C6-N7 | 123.9 |
| C6-N7-C8 | 116.5 |
| N7-C8-C9 | 123.9 |
| C8-C9-C4 | 119.2 |
| C3-C10-C11 | 110.9 |

C1=C[C@H](c2ccncc2)CCC1:

| bond | length (Å) |
| --- | --- |
| C1=C2 | 1.335 |
| C2-C3 | 1.507 |
| C3-C4 | 1.508 |
| C4:C5 | 1.391 |
| C5:C6 | 1.390 |
| C6:N7 | 1.335 |
| N7:C8 | 1.336 |
| C8:C9 | 1.389 |
| C3-C10 | 1.533 |
| C10-C11 | 1.523 |
| C11-C12 | 1.524 |
| C12-C1 | 1.501 |
| C9:C4 | 1.393 |

| angle | value (degrees) |
| --- | --- |
| C2-C1-C12 | 123.6 |
| C1-C2-C3 | 123.7 |
| C2-C3-C4 | 111.9 |
| C2-C3-C10 | 110.6 |
| C4-C3-C10 | 110.4 |
| C3-C4-C5 | 121.4 |
| C3-C4-C9 | 121.6 |
| C5-C4-C9 | 117.0 |
| C4-C5-C6 | 119.5 |
| C5-C6-N7 | 123.8 |
| C6-N7-C8 | 116.4 |
| N7-C8-C9 | 124.0 |
| C8-C9-C4 | 119.3 |
| C3-C10-C11 | 110.7 |